**Tautomers (calculated, isolated molecules, 298.15 K, ±3 kJ/mol)**

tautomer A: tautomer B; ΔH (A to B) (kJ/mol); ΔG (A to B) (kJ/mol); B at equilibrium (%)
Cc1ccc(C=C(O)SCCN)cc1: Cc1ccc(CC(=O)SCCN)cc1; -47.8; -50.7; >99